# Spring of single atoms of Cl and Na, Na7Cl17, computed

Start (Å):
Cl (3.01, 2.13, 0.56); Na (1.02, 3.60, 1.05); Cl (-1.36, 3.49, 1.49); Na (-3.20, 1.94, 2.04); Na (-3.78, -0.17, 2.67); Cl (-2.80, -2.57, 3.07); Na (-0.65, -3.75, 3.57); Cl (1.70, -3.32, 4.16); Cl (3.38, -1.66, 4.58); Cl (3.74, 0.65, 5.14); Cl (2.52, 2.80, 5.71); Cl (0.47, 3.61, 6.07); Cl (-1.91, 3.21, 6.54); Na (-3.44, 1.43, 7.12); Na (-3.54, -1.00, 7.46); Cl (-2.24, -2.96, 8.11); Cl (-0.12, -3.93, 8.67); Cl (2.12, -2.96, 9.19); Na (3.58, -1.05, 9.75); Cl (3.63, 1.33, 10.16); Cl (2.04, 3.16, 10.79); Cl (-0.20, 3.63, 11.18); Cl (-2.47, 2.83, 11.67); Cl (-3.83, 0.84, 12.31)

Relaxed: Na7Cl17
Energy released: 19.5 eV, ±2%

Heated to 2200 K, 1.5 ps at each temperature: Na6Cl6, 5 Cl2 (chlorine) and NaCl